## Calculated conformers (gas phase, atoms numbered as in the SMILES, hydrogens last, ±0.004 eV)

### C=CC/C(S)=N/C

conformer: shape | energy above the lowest (eV)
- 1: C1-C2-C3-C4 -122°; C2-C3-C4-S5 61°; C3-C4-S5-H13 -9° | 0.000
- 2: C1-C2-C3-C4 -10°; C2-C3-C4-S5 -71°; C3-C4-S5-H13 8° | 0.052
- 3: C1-C2-C3-C4 118°; C2-C3-C4-S5 70°; C3-C4-S5-H13 3° | 0.065
- 4: C1-C2-C3-C4 119°; C2-C3-C4-S5 -83°; C3-C4-S5-H13 177° | 0.074
- 5: C1-C2-C3-C4 118°; C2-C3-C4-S5 77°; C3-C4-S5-H13 -171° | 0.090

### C=CC/C(S)=N\C

- 1: C1-C2-C3-C4 3°; C2-C3-C4-S5 99°; C3-C4-S5-H13 -177° | 0.000
- 2: C1-C2-C3-C4 122°; C2-C3-C4-S5 91°; C3-C4-S5-H13 -174° | 0.018
- 3: C1-C2-C3-C4 -119°; C2-C3-C4-S5 88°; C3-C4-S5-H13 -178° | 0.041
- 4: C1-C2-C3-C4 -3°; C2-C3-C4-S5 -89°; C3-C4-S5-H13 5° | 0.054
- 5: C1-C2-C3-C4 -124°; C2-C3-C4-S5 66°; C3-C4-S5-H13 -10° | 0.068

### CS(=O)(=O)[C@@H]1C[C@@H]2C[C@H](C(=O)c3ccccc3)NCC[C@@H]21

- 1: C1-S2-C5-C6 -77°; C8-C9-C10-O11 -119°; C9-C10-C12-C13 -158° | 0.000
- 2: C1-S2-C5-C6 173°; C8-C9-C10-O11 -120°; C9-C10-C12-C13 21° | 0.017
- 3: C1-S2-C5-C6 174°; C8-C9-C10-O11 -23°; C9-C10-C12-C13 171° | 0.032
- 4: C1-S2-C5-C6 -75°; C8-C9-C10-O11 -22°; C9-C10-C12-C13 -171° | 0.039

### N#Cc1cnc(/C(=N/O)C(F)F)c(C(=O)Oc2cnn[nH]2)c1

- 1: N5-C6-C7-N8 140°; C7-N8-O9-H24 -180°; C6-C7-C10-F11 -35°; C6-C13-C14-O15 136°; C13-C14-O16-C17 172°; hydrogen bond N21-H···O15 2.12 Å | 0.000
- 2: N5-C6-C7-N8 66°; C7-N8-O9-H24 -179°; C6-C7-C10-F11 105°; C6-C13-C14-O15 10°; C13-C14-O16-C17 -179°; hydrogen bond N21-H···O15 2.11 Å | 0.022
- 3: N5-C6-C7-N8 63°; C7-N8-O9-H24 180°; C6-C7-C10-F11 -17°; C6-C13-C14-O15 -159°; C13-C14-O16-C17 -175°; hydrogen bond N21-H···O15 2.13 Å | 0.028
- 4: N5-C6-C7-N8 68°; C7-N8-O9-H24 -178°; C6-C7-C10-F11 106°; C6-C13-C14-O15 6°; C13-C14-O16-C17 -179° | 0.072

### COc1nnc(Cl)c([N+](=O)[O-])c1C[C@@H](NN)c1nnc(C)o1

- 1: C1-O2-C3-N4 1°; C6-C8-N9-O10 76°; C8-C12-C13-C14 -92°; C12-C13-C14-N15 -176°; C13-C14-N15-N16 -175° | 0.000
- 2: C1-O2-C3-N4 1°; C6-C8-N9-O10 74°; C8-C12-C13-C14 -92°; C12-C13-C14-N15 -176°; C13-C14-N15-N16 62° | 0.023
- 3: C1-O2-C3-N4 -2°; C6-C8-N9-O10 -126°; C8-C12-C13-C14 86°; C12-C13-C14-N15 -67°; C13-C14-N15-N16 178° | 0.119
- 4: C1-O2-C3-N4 -1°; C6-C8-N9-O10 71°; C8-C12-C13-C14 105°; C12-C13-C14-N15 171°; C13-C14-N15-N16 -74° | 0.131
- 5: C1-O2-C3-N4 -1°; C6-C8-N9-O10 -75°; C8-C12-C13-C14 88°; C12-C13-C14-N15 50°; C13-C14-N15-N16 -173° | 0.134

### N#Cc1ccc([C@@H](CS)CC=O)cc1

- 1: C5-C6-C7-C8 127°; C6-C7-C8-S9 -171°; C7-C8-S9-H20 65°; C6-C7-C10-C11 73°; C7-C10-C11-O12 9° | 0.000
- 2: C5-C6-C7-C8 -62°; C6-C7-C8-S9 -63°; C7-C8-S9-H20 65°; C6-C7-C10-C11 165°; C7-C10-C11-O12 -3° | 0.004
- 3: C5-C6-C7-C8 123°; C6-C7-C8-S9 -62°; C7-C8-S9-H20 63°; C6-C7-C10-C11 70°; C7-C10-C11-O12 9° | 0.004
- 4: C5-C6-C7-C8 -89°; C6-C7-C8-S9 68°; C7-C8-S9-H20 -70°; C6-C7-C10-C11 65°; C7-C10-C11-O12 7° | 0.025
- 5: C5-C6-C7-C8 116°; C6-C7-C8-S9 -63°; C7-C8-S9-H20 -74°; C6-C7-C10-C11 164°; C7-C10-C11-O12 -3° | 0.030